Electron affinities of radicals, calculated (gas phase, 298.15 K, from a machine-learned potential, ±3 kJ/mol):

| radical | anion | electron affinity (kJ/mol) |
| --- | --- | --- |
| [CH2]C(=O)c1cc2cccc(C(C)(C)C)c2[nH]1 | [CH2-]C(=O)c1cc2cccc(C(C)(C)C)c2[nH]1 | 226 |
| CC(=O)C1=Cc2cccc(C(C)(C)C)c2[N]1 | CC(=O)c1cc2cccc(C(C)(C)C)c2[n-]1 | 284 |
| [CH2]C(=O)c1cc2cccc(C(C)=O)c2[nH]1 | [CH2-]C(=O)c1cc2cccc(C(C)=O)c2[nH]1 | 229 |
| [CH2]C(=O)c1cccc2cc(C(C)=O)[nH]c12 | [CH2-]C(=O)c1cccc2cc(C(C)=O)[nH]c12 | 241 |
| CC(=O)C1=Cc2cccc(C(C)=O)c2[N]1 | CC(=O)c1cc2cccc(C(C)=O)c2[n-]1 | 315 |